## Vibrations (calculated, gas phase, harmonic)

### CC[C@H]1CCC[C@H]1N(C)C, C9H19N

Frequencies (harmonic, cm-1): 64, 90, 122, 156, 173, 225, 237, 261, 277, 298, 350, 378, 407, 479, 536, 633, 659, 767, 807, 838, 854, 914, 930, 958, 980, 1018, 1042, 1061, 1068, 1077, 1099, 1108, 1125, 1150, 1184, 1219, 1222, 1251, 1256, 1283, 1290, 1313, 1319, 1328, 1343, 1350, 1363, 1394, 1410, 1416, 1440, 1471, 1492, 1495, 1495, 1501, 1505, 1509, 1510, 1514, 1520, 1525, 2872, 2927, 2935, 3032, 3034, 3042, 3052, 3052, 3065, 3082, 3083, 3085, 3092, 3103, 3108, 3114, 3117, 3131, 3137
Zero-point energy: 170.3 kcal/mol
Entropy at 298.15 K (vibrations below 60 cm^-1 counted as 60): 429.5 J/(mol K)
Rotational constants (GHz): 1.718, 1.064, 0.767

### CC[C@H]1CCC[C@H]1NC(C)=O, C9H17NO

Frequencies (harmonic, cm-1): 30, 44, 60, 74, 113, 126, 176, 204, 235, 265, 364, 385, 404, 440, 518, 608, 611, 628, 696, 778, 812, 844, 888, 909, 948, 962, 979, 1005, 1011, 1042, 1059, 1062, 1080, 1102, 1128, 1185, 1216, 1220, 1248, 1267, 1285, 1293, 1308, 1327, 1333, 1352, 1373, 1389, 1406, 1409, 1419, 1479, 1493, 1494, 1496, 1501, 1508, 1515, 1522, 1545, 1743, 3019, 3024, 3034, 3036, 3053, 3056, 3060, 3066, 3090, 3104, 3110, 3112, 3118, 3126, 3138, 3150, 3656
Zero-point energy: 158.5 kcal/mol
Entropy at 298.15 K (vibrations below 60 cm^-1 counted as 60): 466.8 J/(mol K)
Rotational constants (GHz): 1.334, 0.843, 0.641

### CC[C@H]1CCC[C@H]1O, C7H14O

Frequencies (harmonic, cm-1): 46, 86, 143, 204, 230, 278, 288, 384, 406, 524, 612, 714, 760, 802, 864, 869, 910, 943, 965, 999, 1026, 1054, 1069, 1081, 1132, 1170, 1197, 1219, 1234, 1271, 1284, 1302, 1317, 1335, 1340, 1359, 1382, 1403, 1415, 1429, 1486, 1491, 1497, 1507, 1514, 1519, 3008, 3029, 3035, 3035, 3048, 3058, 3072, 3083, 3086, 3101, 3109, 3117, 3121, 3846
Zero-point energy: 127.0 kcal/mol
Entropy at 298.15 K (vibrations below 60 cm^-1 counted as 60): 383.8 J/(mol K)
Rotational constants (GHz): 3.359, 1.534, 1.291

### CC[C@H]1CCC[C@H]1OC, C8H16O

Frequencies (harmonic, cm-1): 31, 68, 110, 131, 181, 206, 225, 265, 324, 405, 422, 532, 607, 705, 764, 802, 848, 886, 910, 944, 963, 992, 1004, 1050, 1071, 1088, 1129, 1142, 1182, 1186, 1195, 1226, 1237, 1259, 1285, 1298, 1307, 1328, 1336, 1357, 1378, 1395, 1410, 1414, 1478, 1487, 1490, 1496, 1503, 1506, 1513, 1517, 1518, 2995, 3002, 3013, 3032, 3035, 3050, 3054, 3056, 3070, 3082, 3094, 3104, 3107, 3113, 3121, 3134
Zero-point energy: 144.6 kcal/mol
Entropy at 298.15 K (vibrations below 60 cm^-1 counted as 60): 414.6 J/(mol K)
Rotational constants (GHz): 1.890, 1.494, 0.995

### CC[C@H]1CCC[C@H]1S(C)(=O)=O, C8H16O2S

Frequencies (harmonic, cm-1): 25, 110, 120, 144, 165, 188, 200, 229, 244, 268, 328, 362, 402, 417, 494, 537, 593, 641, 735, 757, 780, 808, 865, 908, 917, 964, 969, 971, 977, 1007, 1058, 1076, 1086, 1140, 1157, 1175, 1191, 1225, 1233, 1270, 1288, 1292, 1320, 1334, 1343, 1349, 1363, 1364, 1380, 1405, 1417, 1460, 1466, 1490, 1496, 1499, 1506, 1518, 1519, 2993, 3034, 3035, 3056, 3065, 3065, 3076, 3082, 3089, 3107, 3111, 3115, 3131, 3133, 3166, 3185
Zero-point energy: 148.7 kcal/mol
Entropy at 298.15 K (vibrations below 60 cm^-1 counted as 60): 445.8 J/(mol K)
Rotational constants (GHz): 1.179, 1.014, 0.693

### CC[C@H]1CCC[C@@H]1[N+](=O)[O-], C7H13NO2

Frequencies (harmonic, cm-1): 33, 57, 110, 169, 196, 238, 266, 311, 357, 412, 454, 542, 618, 708, 739, 789, 841, 883, 906, 934, 940, 965, 974, 1029, 1048, 1061, 1117, 1127, 1165, 1193, 1219, 1267, 1274, 1295, 1318, 1328, 1337, 1356, 1362, 1378, 1398, 1410, 1426, 1484, 1493, 1498, 1510, 1511, 1516, 1607, 3021, 3027, 3039, 3050, 3061, 3064, 3067, 3106, 3113, 3117, 3121, 3125, 3133
Zero-point energy: 126.1 kcal/mol
Entropy at 298.15 K (vibrations below 60 cm^-1 counted as 60): 411.5 J/(mol K)
Rotational constants (GHz): 1.468, 1.411, 0.849